## Reaction thermochemistry, computed (isolated molecules, 298.15 K, machine-learned potential, ±0.5 kcal/mol)

reaction,ΔH (kcal/mol)
CC(Cl)CS + C (methane) = CC(C)Cl + CS (methanethiol),3.3
CC(Cl)CS = CC=CS + Cl (hydrogen chloride),15.5
CC(F)CS + ClCl (chlorine) = FC(CS)CCl + Cl (hydrogen chloride),-26.7
CC(F)CS + ClCl (chlorine) = CC(F)(Cl)CS + Cl (hydrogen chloride),-32.0
CC(N)CC(N)=O + ClCl (chlorine) = CC(N)C(Cl)C(N)=O + Cl (hydrogen chloride),-28.4
CC(N)CC(N)=O + C (methane) = CC (ethane) + NCCC(N)=O,5.7
CC(N)CCN + ClCl (chlorine) = CC(N)C(Cl)CN + Cl (hydrogen chloride),-32.0
CC(N)CCN + C (methane) = CC (ethane) + NCCCN,5.8
CC(N)CN(C)C + ClCl (chlorine) = CC(N)C(Cl)N(C)C + Cl (hydrogen chloride),-35.7
CC(N)CN(C)C + ClCl (chlorine) = CN(C)CC(C)(N)Cl + Cl (hydrogen chloride),-36.1
CC(N)CS + ClCl (chlorine) = CC(N)C(S)Cl + Cl (hydrogen chloride),-28.9
CC(N)CS + ClCl (chlorine) = NC(CS)CCl + Cl (hydrogen chloride),-28.6
CC(N)C[N+](=O)[O-] + ClCl (chlorine) = CC(N)(Cl)C[N+](=O)[O-] + Cl (hydrogen chloride),-34.7
CC(N)C[N+](=O)[O-] + 3 [H][H] (hydrogen) = CC(N)CN + 2 O (water),-103.9
CC(O)CBr + C (methane) = CCBr (bromoethane) + CCO (ethanol),7.8
CC(O)CBr = C=CCBr + O (water),14.2
CC(O)CC(F)(F)F + C (methane) = CCC(C)O + FC(F)F (fluoroform),9.7
CC(O)CC(F)(F)F = C=CCC(F)(F)F + O (water),12.7
CC(O)CS = CC=CS + O (water),12.1
CC(O)CS + C (methane) = CCO (ethanol) + CCS,8.6
CC(S)CBr + N (ammonia) = CC(S)CN + Br (hydrogen bromide),4.8
CC(S)CBr + C (methane) = CBr (bromomethane) + CC(C)S,4.5
CC(S)CC(=O)O + ClCl (chlorine) = CC(S)(Cl)CC(=O)O + Cl (hydrogen chloride),-27.8
CC(S)CC(=O)O + C (methane) = CC (ethane) + O=C(O)CCS,4.5